## Electron affinities of radicals (computed, gas phase, 298.15 K, from a machine-learned potential, ±0.6 kcal/mol)

radical	anion	electron affinity (kcal/mol)
Cc1ccc(C=CC([O])c2ccc(C)cc2)cc1	Cc1ccc(C=CC([O-])c2ccc(C)cc2)cc1	57.4
O=C([N]c1nccs1)c1ccccc1	O=C([N-]c1nccs1)c1ccccc1	73.4
[CH2]C(=O)Oc1cccc(C(=O)NCBr)c1	[CH2-]C(=O)Oc1cccc(C(=O)NCBr)c1	59.4
CC(C)N1CCC(C[NH])CC1	CC(C)N1CCC(C[NH-])CC1	18.0
CN(C)C(=O)[CH]Cc1ccccc1	CN(C)C(=O)[CH-]Cc1ccccc1	39.3